**Bonds broken and formed, calculated (isolated molecules, 298.15 K, bond dissociation enthalpies in kJ/mol, ±2 kJ/mol)**

O=C(O)CCOB(O)O + C (methane) -> CO (methanol) + O=CCCOB(O)O; broken O-C in O=C(O)CCOB(O)O 458, C-H in C (methane) 438; formed O-C in CO (methanol) 384, C-H in O=CCCOB(O)O 373; ΔH 896 - 757 = 139 kJ/mol

OB(O)OCBr + C (methane) -> COB(O)O + CBr (bromomethane); broken O-C in OB(O)OCBr 401, C-H in C (methane) 438; formed O-C in COB(O)O 396, C-H in CBr (bromomethane) 421; ΔH 839 - 817 = 22 kJ/mol